**Calculated reaction enthalpies from bond strengths (isolated molecules, 298.15 K, bond dissociation enthalpies in kcal/mol, machine-learned potential, ±0.5 kcal/mol)**

CC(O)(O)OC(F)(F)F + hydrogen peroxide (OO) → water (O) + OCC(O)(O)OC(F)(F)F
Broken: H-C in CC(O)(O)OC(F)(F)F 105.3, O-O in hydrogen peroxide (OO) 50.1
Formed: H-O in water (O) 118.6, C-O in OCC(O)(O)OC(F)(F)F 99.5
ΔH = 155.4 - 218.1 = -62.7 kcal/mol

CC(O)(O)c1ccco1 + chlorine (ClCl) → CC(O)(O)Cl + 2-chlorofuran (Clc1ccco1)
Broken: C-C in CC(O)(O)c1ccco1 107.8, Cl-Cl in chlorine (ClCl) 57.8
Formed: C-Cl in CC(O)(O)Cl 84.8, C-Cl in 2-chlorofuran (Clc1ccco1) 101.1
ΔH = 165.6 - 185.9 = -20.3 kcal/mol

CC(O)(O)c1cccs1 + chlorine (ClCl) → 2-chlorothiophene (Clc1cccs1) + CC(O)(O)Cl
Broken: C-C in CC(O)(O)c1cccs1 105.1, Cl-Cl in chlorine (ClCl) 57.8
Formed: C-Cl in 2-chlorothiophene (Clc1cccs1) 97.8, C-Cl in CC(O)(O)Cl 84.8
ΔH = 162.9 - 182.6 = -19.7 kcal/mol

CCC(O)O + chloromethane (CCl) → methanol (CO) + CCC(O)Cl
Broken: O-C in CCC(O)O 100.4, C-Cl in chloromethane (CCl) 83.6
Formed: O-C in methanol (CO) 91.8, C-Cl in CCC(O)Cl 85.1
ΔH = 184.0 - 176.9 = 7.1 kcal/mol